Calculated heats of reaction (isolated molecules, 298.15 K, ±0.6 kcal/mol):

| reaction | type | heat of reaction (kcal/mol) | Gibbs energy of reaction (kcal/mol) |
| --- | --- | --- | --- |
| C=C(C)CC(=O)OCC + 1,3-butadiene (C=CC=C) ⇌ CCOC(=O)CC1(C)CC=CCC1 | Diels-Alder reaction with 1,3-butadiene | -39.3 | -23.6 |
| C=C(C)CC(=O)OCC + hydrogen bromide (Br) ⇌ CCOC(=O)CC(C)CBr | addition of hydrogen bromide to the C=C bond | -17.1 | -6.0 |
| C=CCC(=O)OCC + hydrogen chloride (Cl) ⇌ CCOC(=O)CC(C)Cl | addition of hydrogen chloride to the C=C bond | -18.1 | -7.1 |
| C=CCC(=O)OCC + bromine (BrBr) ⇌ CCOC(=O)CC(Br)CBr | addition of bromine to the C=C bond | -30.0 | -17.8 |
| C=CCC(=O)OCC=O + hydrogen bromide (Br) ⇌ O=CCOC(=O)CCCBr | addition of hydrogen bromide to the C=C bond | -18.5 | -6.9 |
| C=CCC(=O)OCC=O + methylamine (CN) ⇌ C=CCC(=O)OCC=NC + water (O) | imine formation with methylamine | -5.0 | -4.2 |
| C=CCC(=O)OCCN + hydrogen chloride (Cl) ⇌ NCCOC(=O)CCCCl | addition of hydrogen chloride to the C=C bond | -15.1 | -3.9 |
| C=CCC(=O)OCCN + hydrogen bromide (Br) ⇌ NCCOC(=O)CCCBr | addition of hydrogen bromide to the C=C bond | -17.2 | -5.9 |